Calculated enthalpies of isomers of C6H10O3 (isolated molecules, 298.15 K, ±0.19 kcal/mol)

isomer	ΔH relative to the lowest isomer listed (kcal/mol)
COC/C=C/CC(=O)O	0.0
COC/C=C\CC(=O)O	0.4